Geometry (computed, isolated molecules, Å, at the energy minimum)

18
C5H9NO3
H -1.404 1.356 -1.112
O 1.222 1.162 0.521
H 0.567 0.589 -2.084
H -0.499 0.947 1.661
C 1.400 -0.021 -0.207
H -0.552 -1.318 0.869
H 2.397 0.027 -0.645
C -0.186 1.357 0.700
H -0.363 2.428 0.699
O -3.117 -0.206 -0.286
O -1.531 -1.355 0.752
C 0.278 -0.025 -1.234
N 1.236 -1.164 0.701
H 1.515 -2.022 0.240
C -0.890 0.642 -0.476
H 0.038 -1.024 -1.594
C -1.954 -0.336 -0.005
H 1.844 -1.038 1.501

Structure: N[C@H]1C[C@@H](C(=O)O)CO1

17
C5H9NO2
H -0.524 -1.871 -0.334
O 0.920 1.003 -0.318
N 2.239 -0.858 0.478
C -1.173 0.143 0.201
O -1.700 -0.482 -2.064
H -0.043 -1.342 1.284
H 3.089 -0.436 0.129
C -0.194 -1.020 0.253
H -0.010 1.435 1.494
H 2.135 -0.594 1.449
H 1.284 -0.717 -1.329
H -0.623 2.278 0.060
C 1.112 -0.432 -0.294
H -2.481 1.180 -1.254
C -0.236 1.329 0.428
C -1.840 0.285 -1.145
H -1.954 0.099 0.963

Structure: N[C@H]1C[C@H](C=O)CO1

28
C11H15NO
C 0.800 3.645 -0.441
H 1.885 2.207 0.722
C 0.008 -1.260 -1.020
H -0.522 4.895 -1.583
C -0.115 1.537 0.328
O -0.958 -2.167 -0.501
H -2.153 1.173 -0.225
H 1.630 4.337 -0.492
H -1.104 -2.796 1.423
H 1.784 -0.418 -0.096
H 0.493 -4.400 -0.393
C -0.409 3.960 -1.053
H 0.657 -1.759 -1.748
C 0.943 2.444 0.242
H -0.913 -0.180 1.310
C -1.470 3.067 -0.974
C -1.322 1.865 -0.288
H 1.083 -2.040 2.002
C 0.931 -2.149 0.930
C 0.063 0.225 1.037
C 0.811 -0.816 0.195
N -0.159 -4.271 0.370
H 0.619 0.382 1.963
H -0.522 -0.453 -1.522
H 1.763 -2.733 0.533
H -2.415 3.305 -1.444
H -1.025 -4.724 0.113
C -0.380 -2.875 0.612

Structure: N[C@H]1C[C@H](Cc2ccccc2)CO1

16
C4H9NO2
H 0.060 -1.229 2.159
H -0.835 1.036 -2.070
H -1.119 -1.905 1.253
H 0.083 1.988 0.495
H -1.525 0.479 1.485
H 1.196 0.853 1.292
H -0.416 -0.692 -2.153
C -0.790 0.051 0.801
C 0.861 0.453 -0.827
N -0.327 -1.275 1.224
O 1.674 -0.699 -0.736
C -0.481 0.176 -1.501
C 0.410 0.950 0.547
H 1.202 -1.304 -0.145
O -1.429 -0.077 -0.448
H 1.437 1.195 -1.375

Structure: N[C@H]1C[C@@H](O)CO1

16
C4H9NOS
H 0.269 1.242 1.036
H 0.158 1.997 -0.554
H 0.762 -2.146 -0.672
O -0.939 -1.037 -0.469
H 0.542 -1.443 0.947
H -2.972 0.070 0.803
H -1.662 0.233 1.769
H 1.209 0.071 -1.609
C -1.246 0.349 -0.211
N -2.098 0.566 0.918
H -1.774 0.701 -1.096
C 1.116 0.020 -0.525
C 0.417 -1.270 -0.128
S 2.734 0.288 0.233
C 0.107 1.048 -0.027
H 3.377 -0.689 -0.416

Structure: N[C@H]1C[C@@H](S)CO1